Bond strengths (calculated, gas phase, 298.15 K, ±1.8 kJ/mol)

[N-]=[N+]=NCB(O)O:

bond	radicals formed	bond dissociation enthalpy (kJ/mol)
C-N	[N]=[N+]=[N-] + [CH2]B(O)O	286.6
C-H	[N-]=[N+]=N[CH]B(O)O + hydrogen atom, [H]	357.1
C-B	[CH2]N=[N+]=[N-] + O[B]O	401.6
O-H	[N-]=[N+]=NCB([O])O + hydrogen atom, [H]	491.4
B-O	[N-]=[N+]=NC[B]O + hydroxyl radical, [OH]	631.4

[N-]=[N+]=NCBr:

bond	radicals formed	bond dissociation enthalpy (kJ/mol)
C-Br	[CH2]N=[N+]=[N-] + bromine atom, [Br]	256.2
C-N	[N]=[N+]=[N-] + [CH2]Br	296.1
C-H	[N-]=[N+]=N[CH]Br + hydrogen atom, [H]	383.8

[N-]=[N+]=NCC(N)=O:

bond	radicals formed	bond dissociation enthalpy (kJ/mol)
C-N	[N]=[N+]=[N-] + [CH2]C(N)=O	286.1
C-C	[CH2]N=[N+]=[N-] + N[C]=O	328.3
C-H	[N-]=[N+]=N[CH]C(N)=O + hydrogen atom, [H]	360.2
C-N	[N-]=[N+]=NC[C]=O + amino radical, [NH2]	419.7
N-H	[N-]=[N+]=NCC([NH])=O + hydrogen atom, [H]	478.4

[N-]=[N+]=NCC1CC1:

bond	radicals formed	bond dissociation enthalpy (kJ/mol)
C-N	[N]=[N+]=[N-] + [CH2]C1CC1	293.1
C-H	[N-]=[N+]=N[CH]C1CC1 + hydrogen atom, [H]	374.2
C-C	[CH2]N=[N+]=[N-] + [CH]1CC1	380.6
C-H	[N-]=[N+]=NC[C]1CC1 + hydrogen atom, [H]	450.2
C-H	[N-]=[N+]=NCC1[CH]C1 + hydrogen atom, [H]	456.0